Calculated electron affinities of radicals (isolated molecules, 298.15 K, ±2 kJ/mol)

radical: anion, electron affinity (kJ/mol)
- O=C(Cc1ccco1)[C](O)Oc1ccccc1: O=C(Cc1ccco1)[C-](O)Oc1ccccc1, 174
- Cc1nnc([NH])nc1N: Cc1nnc([NH-])nc1N, 235
- O=C([CH]c1ccco1)C(O)Oc1ccccc1: O=C([CH-]c1ccco1)C(O)Oc1ccccc1, 241
- Cc1nnc(N)nc1[NH]: Cc1nnc(N)nc1[NH-], 280
- C[Si](C)(C)C=CC(=O)[CH]C(=O)O: C[Si](C)(C)C=CC(=O)[CH-]C(=O)O, 342
- C[Si](C)(C)C=CC(=O)CC([O])=O: C[Si](C)(C)C=CC(=O)CC(=O)[O-], 374